Bond strengths, calculated (gas phase, 298.15 K, machine-learned potential, ±1.9 kJ/mol)

CC(=N)OCC(C)=O:

bond: radicals formed; bond dissociation enthalpy (kJ/mol)
- C-O: CC(=N)[O] + [CH2]C(C)=O; 306
- C-C: [CH2]OC(C)=N + acetyl radical (C[C]=O); 342
- C-C: CC(=N)OC[C]=O + methyl radical ([CH3]); 356
- C-H: CC(=N)O[CH]C(C)=O + hydrogen atom ([H]); 376
- C-C: methyl radical ([CH3]) + CC(=O)CO[C]=N; 404
- C-H: [CH2]C(=N)OCC(C)=O + hydrogen atom ([H]); 404
- C-H: [CH2]C(=O)COC(C)=N + hydrogen atom ([H]); 404
- C-O: C[C]=N + CC(=O)C[O]; 408
- N-H: CC(=[N])OCC(C)=O + hydrogen atom ([H]); 416

CS(=O)(=O)c1nnns1:

- C-S: methyl radical ([CH3]) + O=[S](=O)c1nnns1; 318
- C-S: C[S](=O)=O + [c]1nnns1; 326
- C-H: [CH2]S(=O)(=O)c1nnns1 + hydrogen atom ([H]); 440

NC1=NOCC1:

- C-H: NC1=NOC[CH]1 + hydrogen atom ([H]); 356
- N-H: [NH]C1=NOCC1 + hydrogen atom ([H]); 359
- C-H: NC1=NO[CH]C1 + hydrogen atom ([H]); 388
- C-N: amino radical ([NH2]) + [C]1=NOCC1; 451

CP(C)c1nnc[nH]1:

- C-P: methyl radical ([CH3]) + C[P]c1nnc[nH]1; 297
- C-P: C[P]C + [c]1nnc[nH]1; 394
- C-H: [CH2]P(C)c1nnc[nH]1 + hydrogen atom ([H]); 417
- N-H: CP(C)C1=NN=C[N]1 + hydrogen atom ([H]); 437
- C-H: CP(C)c1nn[c][nH]1 + hydrogen atom ([H]); 496

C[SiH2]S(C)=O:

- C-S: C[SiH2][S]=O + methyl radical ([CH3]); 215
- S-Si: C[SiH2] + C[S]=O; 218
- C-Si: methyl radical ([CH3]) + CS(=O)[SiH2]; 373
- Si-H: C[SiH]S(C)=O + hydrogen atom ([H]); 380
- C-H: [CH2]S(=O)[SiH2]C + hydrogen atom ([H]); 407
- C-H: [CH2][SiH2]S(C)=O + hydrogen atom ([H]); 424

BrC1CCCC1Br:

- C-Br: bromine atom ([Br]) + BrC1[CH]CCC1; 275
- C-H: Br[C]1CCCC1Br + hydrogen atom ([H]); 392
- C-H: BrC1[CH]CCC1Br + hydrogen atom ([H]); 393
- C-H: BrC1C[CH]CC1Br + hydrogen atom ([H]); 407

CSC1CC(N)CO1:

- C-S: C[S] + NC1C[CH]OC1; 294
- C-S: methyl radical ([CH3]) + NC1COC([S])C1; 315
- C-N: CSC1C[CH]CO1 + amino radical ([NH2]); 356
- C-H: CS[C]1CC(N)CO1 + hydrogen atom ([H]); 384
- C-H: CSC1C[C](N)CO1 + hydrogen atom ([H]); 388
- C-H: [CH2]SC1CC(N)CO1 + hydrogen atom ([H]); 396
- C-H: CSC1CC(N)[CH]O1 + hydrogen atom ([H]); 399
- C-H: CSC1[CH]C(N)CO1 + hydrogen atom ([H]); 412
- N-H: CSC1CC([NH])CO1 + hydrogen atom ([H]); 419

CC(C)(C)c1nncs1:

- C-C: methyl radical ([CH3]) + C[C](C)c1nncs1; 315
- C-H: [CH2]C(C)(C)c1nncs1 + hydrogen atom ([H]); 429
- C-C: tert-butyl radical (C[C](C)C) + [c]1nncs1; 437
- C-H: CC(C)(C)c1nn[c]s1 + hydrogen atom ([H]); 474